Distorted molecules: calculated positions (Å) and forces (eV/Å, ±0.009); atoms in the order of the SMILES, hydrogens last

N=C/C=C\Cc1ccccc1

Energy above the relaxed shape: 0.301 eV

{"atoms": ["N", "C", "C", "C", "C", "C", "C", "C", "C", "C", "C", "H", "H", "H", "H", "H", "H", "H", "H", "H", "H", "H"],
 "positions": [[2.923, 3.165, -1.089], [1.893, 2.573, -0.63], [0.948, 1.977, -1.592], [-0.197, 1.348, -1.301], [-0.758, 1.061, 0.063], [-0.751, -0.406, 0.405], [-1.938, -1.049, 0.781], [-1.945, -2.431, 1.07], [-0.753, -3.174, 1.009], [0.398, -2.479, 0.605], [0.428, -1.145, 0.314], [3.468, 3.512, -0.303], [1.661, 2.467, 0.398], [1.199, 2.087, -2.645], [-0.785, 0.923, -2.092], [-1.767, 1.458, 0.133], [-0.147, 1.604, 0.883], [-2.868, -0.446, 0.829], [-2.895, -2.872, 1.347], [-0.806, -4.218, 1.232], [1.306, -3.141, 0.607], [1.369, -0.698, 0.054]],
 "forces": [[0.338, 0.202, 0.294], [-0.66, -0.47, -1.766], [0.039, 0.204, -0.178], [0.04, -0.225, 0.744], [1.298, 1.035, 1.466], [-0.595, 0.028, -0.22], [-0.072, -0.087, -0.066], [0.16, 0.593, -0.016], [-1.233, 1.88, -0.441], [1.076, -3.054, 0.81], [-0.248, 0.181, 0.153], [0.196, 0.118, -0.048], [-0.079, -0.005, 1.13], [0.185, 0.054, 0.273], [-0.122, -0.012, -0.436], [-0.132, -0.034, 0.0], [-0.942, -0.698, -1.288], [0.691, -0.605, 0.002], [0.168, -0.178, 0.017], [0.421, -0.405, 0.042], [-0.641, 1.183, -0.279], [0.114, 0.297, -0.194]]}

C#CCCC(C)C

Energy above the relaxed shape: 7.597 eV

{"atoms": ["C", "C", "C", "C", "C", "C", "C", "H", "H", "H", "H", "H", "H", "H", "H", "H", "H", "H", "H"],
 "positions": [[1.493, -0.857, 2.757], [0.8, 0.312, 1.976], [0.324, 1.118, 1.395], [0.457, 0.927, -0.119], [-0.141, -0.372, -0.651], [-1.638, -0.463, -0.381], [0.141, -0.496, -2.142], [1.958, -1.645, 3.294], [-0.726, 1.178, 1.681], [0.779, 2.066, 1.684], [-0.026, 1.772, -0.615], [1.517, 0.964, -0.381], [0.351, -1.201, -0.136], [-1.863, -0.476, 0.684], [-2.053, -1.373, -0.816], [-2.16, 0.387, -0.829], [-0.25, -1.432, -2.54], [-0.331, 0.322, -2.692], [1.211, -0.462, -2.347]],
 "forces": [[-5.785, 9.728, -6.657], [19.694, -33.315, 23.66], [-12.744, 21.642, -15.342], [-0.258, 0.402, -1.431], [-0.03, -0.061, 0.101], [-0.012, 0.043, -0.034], [0.023, 0.076, -0.01], [0.077, -0.128, 0.147], [-0.788, 0.636, -0.321], [-0.188, 0.981, -0.311], [-0.025, 0.021, -0.049], [-0.004, 0.0, 0.153], [0.015, -0.008, 0.013], [-0.003, -0.011, 0.027], [0.018, 0.014, 0.023], [0.004, -0.011, 0.004], [0.003, 0.003, 0.029], [0.004, -0.011, 0.001], [-0.002, -0.003, -0.002]]}

C/C(=C/c1ccc(N)cc1)CN

Energy above the relaxed shape: 0.336 eV

{"atoms": ["C", "C", "C", "C", "C", "C", "C", "N", "C", "C", "C", "N", "H", "H", "H", "H", "H", "H", "H", "H", "H", "H", "H", "H", "H", "H"],
 "positions": [[-2.377, 0.584, -2.619], [-1.265, 0.274, -1.694], [-1.44, 0.161, -0.362], [-0.434, -0.144, 0.687], [0.805, 0.485, 0.682], [1.743, 0.187, 1.671], [1.389, -0.703, 2.724], [2.339, -1.008, 3.703], [0.145, -1.258, 2.733], [-0.81, -0.952, 1.711], [0.061, 0.072, -2.414], [0.527, 1.312, -2.971], [-2.549, -0.267, -3.326], [-3.316, 0.75, -2.049], [-2.183, 1.454, -3.221], [-2.458, 0.241, 0.008], [1.105, 1.142, -0.096], [2.689, 0.671, 1.679], [1.925, -1.295, 4.573], [3.078, -0.338, 3.867], [-0.161, -1.927, 3.532], [-1.764, -1.397, 1.755], [-0.071, -0.665, -3.209], [0.78, -0.408, -1.69], [0.723, 1.95, -2.175], [1.423, 1.124, -3.483]],
 "forces": [[-1.504, -0.827, 0.097], [0.811, -0.151, -0.058], [0.092, -0.161, -0.288], [-1.117, 1.21, -1.819], [1.298, -0.919, 1.158], [-1.491, -0.469, 0.198], [1.497, 1.179, -0.608], [0.023, -0.222, 0.331], [-2.109, -0.346, -0.546], [2.315, -0.679, 1.992], [0.14, -1.367, 1.701], [1.476, 0.739, -0.222], [0.123, 0.597, 0.502], [0.46, -0.087, -0.432], [0.206, 0.396, -0.226], [-0.016, 0.071, -0.048], [-0.064, 0.515, -0.505], [0.664, 0.238, -0.005], [0.066, -0.062, 0.046], [-0.307, -0.016, -0.261], [0.141, 0.071, -0.037], [-0.956, -0.377, -0.037], [-0.165, 0.167, -0.113], [-0.515, 0.414, -0.628], [0.054, -0.458, -0.987], [-1.124, 0.547, 0.796]]}

CP(C)CC(=O)/C=C(/O)C(N)=O

Energy above the relaxed shape: 0.527 eV

{"atoms": ["C", "P", "C", "C", "C", "O", "C", "C", "O", "C", "N", "O", "H", "H", "H", "H", "H", "H", "H", "H", "H", "H", "H", "H"],
 "positions": [[-2.205, -0.357, -2.053], [-1.501, 1.326, -1.888], [-1.913, 1.652, -0.127], [0.324, 0.933, -1.8], [0.696, -0.037, -0.722], [0.592, -1.245, -0.941], [1.121, 0.565, 0.539], [1.539, 0.004, 1.701], [1.887, 0.815, 2.699], [1.72, -1.441, 2.142], [1.414, -2.42, 1.301], [2.146, -1.595, 3.284], [-1.938, -0.771, -3.024], [-1.797, -1.177, -1.12], [-3.291, -0.27, -2.009], [-1.653, 0.829, 0.539], [-1.415, 2.559, 0.214], [-2.988, 1.822, -0.068], [0.573, 0.498, -2.768], [0.849, 1.881, -1.692], [1.122, 1.648, 0.553], [2.16, 0.203, 3.416], [1.067, -2.197, 0.365], [1.558, -3.362, 1.617]],
 "forces": [[1.096, -2.018, 2.515], [0.022, -0.213, 0.157], [0.002, 0.051, -0.039], [-0.008, 0.015, -0.048], [0.011, 0.006, 0.01], [0.039, -0.003, -0.004], [-0.005, 0.031, 0.002], [0.014, 0.008, 0.016], [-0.016, -0.004, -0.028], [-0.019, 0.026, -0.001], [-0.005, -0.007, -0.038], [0.017, -0.003, 0.025], [0.076, -0.141, 0.097], [-1.27, 2.415, -2.834], [0.036, -0.112, 0.135], [0.007, -0.025, -0.015], [0.001, 0.011, 0.004], [-0.013, 0.001, 0.001], [-0.002, -0.002, 0.009], [0.009, 0.01, 0.003], [0.004, -0.025, 0.005], [0.002, -0.008, 0.008], [0.011, -0.005, 0.012], [-0.007, -0.009, 0.007]]}

C#CCOCCc1ccccc1

Energy above the relaxed shape: 0.533 eV

{"atoms": ["C", "C", "C", "O", "C", "C", "C", "C", "C", "C", "C", "C", "H", "H", "H", "H", "H", "H", "H", "H", "H", "H", "H", "H"],
 "positions": [[2.592, -3.152, -1.822], [2.523, -2.888, -0.687], [2.433, -2.5, 0.753], [1.124, -2.11, 1.116], [0.729, -0.915, 0.514], [-0.644, -0.561, 0.955], [-1.134, 0.711, 0.398], [-1.682, 0.742, -0.919], [-2.005, 2.024, -1.452], [-1.88, 3.17, -0.761], [-1.354, 3.167, 0.523], [-0.995, 1.933, 1.07], [2.694, -3.438, -2.89], [2.654, -3.364, 1.387], [3.14, -1.709, 0.965], [1.402, -0.103, 0.828], [0.75, -1.003, -0.544], [-0.709, -0.508, 2.042], [-1.338, -1.389, 0.645], [-1.811, -0.138, -1.442], [-2.434, 2.013, -2.501], [-2.168, 4.122, -1.226], [-1.244, 4.047, 1.069], [-0.619, 1.877, 2.053]],
 "forces": [[0.48, -1.483, -5.732], [-0.18, 1.247, 4.815], [-0.561, -0.736, -0.535], [0.155, -0.546, 0.307], [0.637, 0.834, 0.75], [-1.734, -1.344, 0.715], [-0.646, 1.044, -2.113], [0.824, 3.289, 2.328], [-1.038, -3.333, -2.602], [0.158, 2.319, 0.428], [-0.143, -2.074, -0.579], [-0.227, -0.135, -0.51], [-0.21, 0.462, 1.629], [0.099, 0.181, -0.205], [0.268, 0.262, 0.036], [0.126, -0.058, -0.217], [0.156, -0.022, -1.142], [0.232, -0.161, 0.071], [0.575, 0.637, 0.277], [-0.293, -1.571, -1.167], [0.565, 0.263, 1.388], [0.121, -0.468, 0.22], [0.166, 1.245, 0.805], [0.47, 0.147, 1.033]]}

C=CCC(=O)CCC(=O)c1cccs1

Energy above the relaxed shape: 3.875 eV

{"atoms": ["C", "C", "C", "C", "O", "C", "C", "C", "O", "C", "C", "C", "C", "S", "H", "H", "H", "H", "H", "H", "H", "H", "H", "H", "H", "H"],
 "positions": [[-0.944, 4.833, 1.534], [-0.3, 3.771, 0.797], [-0.132, 2.626, 1.558], [-0.723, 1.317, 0.691], [-1.174, 1.487, -0.375], [-0.722, 0.005, 1.423], [-0.665, -1.255, 0.521], [0.663, -1.165, -0.069], [1.539, -0.336, 0.065], [0.918, -2.248, -1.208], [0.168, -3.256, -1.608], [0.767, -3.975, -2.586], [2.046, -3.627, -2.862], [2.549, -2.148, -2.066], [-1.166, 4.777, 2.483], [-0.966, 5.792, 0.805], [-0.082, 3.852, -0.221], [-0.734, 2.432, 2.538], [0.94, 2.384, 1.625], [-0.022, -0.081, 2.128], [-1.768, -0.041, 2.042], [-1.358, -0.945, -0.332], [-0.845, -2.157, 1.138], [-0.992, -3.26, -1.172], [0.139, -4.845, -3.023], [2.698, -4.054, -3.573]],
 "forces": [[3.709, 0.247, -10.712], [-3.913, 5.934, 4.03], [-0.387, -6.759, 0.699], [1.927, 1.461, 3.592], [-1.155, -0.061, -2.826], [-5.487, -0.939, -0.525], [-1.258, 2.96, 0.742], [2.4, -2.635, -4.156], [-0.789, 0.145, 0.876], [2.823, 4.105, 2.399], [-4.984, 1.314, 2.469], [-1.225, -4.351, -2.434], [0.204, 1.236, -0.029], [-2.598, -1.478, 1.026], [-1.221, -0.074, 4.669], [-0.538, -1.818, 2.559], [0.445, 0.061, -1.191], [1.443, 1.174, -1.416], [-0.259, -0.263, 0.647], [2.902, 0.18, 2.719], [2.199, 0.296, -1.437], [0.444, -1.406, 0.99], [-0.172, 0.367, -0.991], [3.292, -0.595, -1.424], [1.752, 1.36, 0.367], [0.449, -0.46, -0.64]]}